## Geometry and vibrations, calculated (isolated molecules, Å, at the energy minimum)

### CC(=O)Oc1ccc(Cc2ccccc2)[nH]1, C13H13NO2

29
CC(=O)Oc1ccc(Cc2ccccc2)[nH]1
C -1.22 -4.49 -1.05
C -0.67 -3.12 -0.85
O -0.99 -2.13 -1.46
O 0.27 -3.14 0.12
C 0.95 -2.01 0.51
C 1.85 -1.94 1.54
C 2.29 -0.59 1.58
C 1.64 0.10 0.59
C 1.72 1.54 0.17
C 0.36 2.17 0.02
C -0.16 2.46 -1.24
C -1.43 3.01 -1.39
C -2.20 3.27 -0.26
C -1.70 2.98 1.00
C -0.43 2.42 1.14
N 0.82 -0.78 -0.07
H -0.42 -5.18 -1.32
H -1.97 -4.46 -1.84
H -1.67 -4.85 -0.12
H 2.16 -2.76 2.16
H 3.01 -0.17 2.26
H 2.26 1.63 -0.78
H 2.30 2.07 0.92
H 0.45 2.27 -2.12
H -1.81 3.23 -2.37
H -3.19 3.70 -0.37
H -2.29 3.18 1.88
H -0.05 2.18 2.12
H 0.15 -0.57 -0.79

Vibrational wavenumbers, cm⁻¹: 12, 18, 35, 49, 60, 92, 133, 195, 228, 298, 323, 340, 366, 403, 410, 479, 558, 576, 591, 605, 626, 631, 666, 701, 715, 754, 770, 788, 822, 840, 859, 922, 930, 941, 987, 997, 1005, 1009, 1019, 1044, 1049, 1059, 1071, 1098, 1171, 1182, 1190, 1198, 1229, 1263, 1277, 1308, 1323, 1344, 1365, 1412, 1446, 1480, 1481, 1486, 1488, 1492, 1532, 1557, 1633, 1635, 1653, 1794, 3031, 3068, 3088, 3143, 3168, 3172, 3185, 3186, 3196, 3207, 3249, 3272, 3644
Zero-point energy: 6.362 eV
Entropy at 298.15 K (vibrations below 60 cm^-1 counted as 60): 510.0 J/(mol K)
Rotational constants (GHz): 0.833, 0.330, 0.264

### CC(C)(C)c1cccc(C(F)(F)C(F)F)c1C=O, C13H14F4O

32
CC(C)(C)c1cccc(C(F)(F)C(F)F)c1C=O
C 1.60 -1.46 -2.43
C 1.30 -1.23 -0.95
C 2.56 -0.58 -0.35
C 1.06 -2.61 -0.32
C 0.06 -0.35 -0.75
C -0.74 -0.03 -1.84
C -1.89 0.74 -1.72
C -2.28 1.21 -0.48
C -1.50 0.92 0.64
C -2.01 1.41 1.98
F -1.74 0.50 2.95
F -3.36 1.53 1.93
C -1.45 2.76 2.43
F -2.07 3.14 3.56
F -1.73 3.67 1.47
C -0.32 0.17 0.51
C 0.54 -0.01 1.72
O 0.99 0.93 2.34
H 1.78 -0.52 -2.96
H 0.79 -2.00 -2.93
H 2.50 -2.07 -2.52
H 2.68 0.44 -0.71
H 3.44 -1.16 -0.66
H 2.56 -0.56 0.74
H 0.86 -2.56 0.75
H 0.21 -3.10 -0.80
H 1.94 -3.24 -0.46
H -0.48 -0.38 -2.82
H -2.49 0.97 -2.59
H -3.19 1.79 -0.36
H -0.37 2.71 2.59
H 0.76 -1.04 2.04

Vibrational wavenumbers, cm⁻¹: 41, 60, 66, 78, 101, 132, 168, 170, 201, 205, 235, 254, 258, 272, 294, 308, 321, 330, 350, 380, 391, 418, 438, 468, 516, 542, 553, 562, 608, 649, 680, 740, 772, 812, 834, 861, 885, 941, 946, 953, 962, 994, 1007, 1045, 1054, 1064, 1110, 1137, 1144, 1155, 1181, 1217, 1225, 1244, 1244, 1258, 1295, 1306, 1316, 1399, 1402, 1406, 1421, 1432, 1439, 1471, 1489, 1490, 1497, 1504, 1515, 1520, 1532, 1624, 1638, 1752, 2995, 3035, 3038, 3042, 3109, 3110, 3116, 3117, 3132, 3142, 3162, 3197, 3229, 3235
Zero-point energy: 6.753 eV
Entropy at 298.15 K (vibrations below 60 cm^-1 counted as 60): 553.4 J/(mol K)
Rotational constants (GHz): 0.805, 0.276, 0.242

### CN[C@]1(NC(=O)c2ccccc2)[C@H](C)[C@H]2CC[C@H]21, C15H20N2O

38
CN[C@]1(NC(=O)c2ccccc2)[C@H](C)[C@H]2CC[C@H]21
C -0.19 -2.97 0.17
N -1.15 -2.02 -0.39
C -0.57 -0.80 -0.87
N 0.29 -0.13 0.11
C -0.18 0.30 1.30
O -1.36 0.20 1.61
C 0.82 0.91 2.23
C 0.33 1.75 3.23
C 1.20 2.35 4.13
C 2.57 2.10 4.05
C 3.06 1.24 3.07
C 2.18 0.65 2.16
C -1.66 0.08 -1.56
C -3.11 -0.10 -1.19
C -1.19 -0.47 -2.94
C -0.34 0.51 -3.76
C 0.87 0.18 -2.84
C 0.09 -1.02 -2.24
H 0.51 -3.28 -0.60
H -0.73 -3.85 0.50
H 0.38 -2.57 1.01
H -1.83 -1.78 0.32
H 1.24 0.06 -0.14
H -0.74 1.92 3.28
H 0.82 3.01 4.89
H 3.24 2.56 4.75
H 4.11 1.03 3.02
H 2.58 -0.04 1.43
H -1.38 1.14 -1.46
H -3.74 0.51 -1.85
H -3.41 -1.14 -1.32
H -3.30 0.20 -0.16
H -1.91 -1.11 -3.44
H -0.67 1.55 -3.79
H -0.17 0.16 -4.77
H 1.79 -0.08 -3.36
H 1.09 0.97 -2.12
H 0.49 -2.01 -2.44

Vibrational wavenumbers, cm⁻¹: 29, 30, 67, 70, 104, 129, 148, 169, 181, 205, 226, 245, 272, 280, 315, 339, 364, 396, 410, 417, 461, 473, 538, 549, 625, 645, 702, 707, 713, 722, 773, 798, 818, 829, 838, 862, 868, 888, 934, 945, 960, 970, 994, 995, 1012, 1017, 1020, 1048, 1075, 1090, 1095, 1100, 1113, 1134, 1149, 1162, 1167, 1175, 1179, 1199, 1201, 1220, 1233, 1247, 1264, 1273, 1285, 1299, 1307, 1329, 1348, 1351, 1385, 1406, 1456, 1478, 1480, 1492, 1497, 1499, 1504, 1519, 1520, 1535, 1548, 1628, 1652, 1712, 2994, 3037, 3046, 3055, 3061, 3081, 3104, 3110, 3114, 3117, 3126, 3129, 3130, 3174, 3186, 3196, 3206, 3213, 3521, 3648
Zero-point energy: 8.906 eV
Entropy at 298.15 K (vibrations below 60 cm^-1 counted as 60): 545.3 J/(mol K)
Rotational constants (GHz): 0.808, 0.240, 0.229

### CN[C@]1(NC(=O)c2ccccc2)[C@H]2CC[C@H]2[C@H]1C, C15H20N2O

38
CN[C@]1(NC(=O)c2ccccc2)[C@H]2CC[C@H]2[C@H]1C
C -2.27 -1.44 1.54
N -1.06 -2.07 1.05
C -0.45 -1.40 -0.08
N -0.24 0.03 0.12
C 0.46 0.51 1.17
O 1.02 -0.23 1.97
C 0.50 2.00 1.32
C 0.32 2.87 0.25
C 0.38 4.25 0.46
C 0.62 4.75 1.73
C 0.81 3.88 2.80
C 0.76 2.51 2.59
C -1.21 -1.76 -1.37
C -0.81 -0.98 -2.65
C 0.09 -2.16 -3.10
C -0.10 -2.81 -1.72
C 0.77 -2.24 -0.57
C 2.03 -1.48 -0.94
H -3.02 -1.42 0.76
H -2.12 -0.41 1.90
H -2.66 -2.03 2.37
H -0.36 -2.09 1.79
H -0.81 0.67 -0.41
H 0.16 2.49 -0.75
H 0.25 4.92 -0.38
H 0.66 5.82 1.89
H 1.00 4.27 3.79
H 0.92 1.81 3.40
H -2.26 -2.01 -1.26
H -1.64 -0.75 -3.32
H -0.27 -0.05 -2.46
H -0.39 -2.74 -3.88
H 1.10 -1.92 -3.41
H -0.28 -3.88 -1.68
H 1.01 -3.00 0.18
H 2.50 -1.07 -0.05
H 2.74 -2.16 -1.42
H 1.83 -0.66 -1.63

Vibrational wavenumbers, cm⁻¹: 31, 34, 67, 97, 110, 135, 144, 177, 186, 219, 239, 250, 288, 293, 316, 356, 371, 409, 412, 446, 476, 495, 510, 565, 625, 633, 692, 703, 721, 727, 779, 788, 813, 824, 844, 858, 863, 887, 945, 946, 955, 969, 995, 1009, 1012, 1018, 1020, 1032, 1048, 1085, 1098, 1102, 1119, 1142, 1146, 1162, 1168, 1175, 1187, 1196, 1200, 1213, 1237, 1247, 1266, 1272, 1293, 1300, 1320, 1329, 1336, 1351, 1373, 1411, 1456, 1476, 1478, 1492, 1496, 1501, 1502, 1517, 1519, 1534, 1546, 1628, 1652, 1714, 2989, 3038, 3059, 3067, 3079, 3086, 3106, 3111, 3116, 3122, 3124, 3126, 3132, 3174, 3186, 3197, 3207, 3214, 3516, 3638
Zero-point energy: 8.918 eV
Entropy at 298.15 K (vibrations below 60 cm^-1 counted as 60): 538.0 J/(mol K)
Rotational constants (GHz): 0.827, 0.253, 0.232